## Computed dissociation curves (gas phase, molecules kept rigid in the shapes that they have in contact, zero with the same shapes far apart, machine-learned potential, ±0.1 kcal/mol)

### CN(C)[C@@H](F)Cl and formaldehyde, C=O, N···C

distance (Å),energy (kcal/mol)
2.35,-2.4
2.55,-4.6
2.75,-5.1
2.95,-4.8
3.15,-4.2
3.45,-3.3
3.75,-2.4
4.25,-1.5
4.75,-1.0
5.75,-0.4
6.75,-0.3
8.75,-0.1

### C=C[C@@H](F)CS and formaldehyde, C=O, S···C

distance (Å),energy (kcal/mol)
2.88,-2.4
3.08,-3.7
3.28,-4.1
3.48,-3.9
3.68,-3.5
3.98,-2.8
4.28,-2.2
4.78,-1.4
5.28,-0.9
6.28,-0.3
7.28,-0.1
9.28,0.0